## Enthalpies of isomers of C14H17NO3 (computed, gas phase, 298.15 K, from a machine-learned potential, ±0.3 kcal/mol)

| isomer | enthalpy above the lowest of these (kcal/mol) |
| --- | --- |
| O=[N+]([O-])c1ccc([C@@H]2CC[C@H]([C@H]3CO3)CC2)cc1 | 1.7 |
| O=[N+]([O-])c1ccc([C@@H]2CC[C@@H]([C@H]3CO3)CC2)cc1 | 0.0 |